Bond dissociation enthalpies, computed (isolated molecules, 298.15 K, ±0.5 kcal/mol)

C#Cc1sc(O)cc1F:

bond,radicals formed,bond dissociation enthalpy (kcal/mol)
O-H,C#Cc1sc([O])cc1F + hydrogen atom ([H]),68.8
C-O,C#Cc1s[c]cc1F + hydroxyl radical ([OH]),111.0
C-H,C#Cc1sc(O)[c]c1F + hydrogen atom ([H]),118.4
C-H,[C]#Cc1sc(O)cc1F + hydrogen atom ([H]),123.1
C-F,C#Cc1[c]cc(O)s1 + fluorine atom ([F]),125.7
C-C,[C]#C + Oc1cc(F)[c]s1,146.0

CC(=O)OCC(C)S(C)(=O)=O:

bond,radicals formed,bond dissociation enthalpy (kcal/mol)
C-S,C[CH]COC(C)=O + C[S](=O)=O,71.5
C-S,CC(=O)OCC(C)[S](=O)=O + methyl radical ([CH3]),71.6
C-O,CC([O])=O + [CH2]C(C)S(C)(=O)=O,88.0
C-C,[CH2]OC(C)=O + C[CH]S(C)(=O)=O,89.6
C-C,CC(=O)OC[CH]S(C)(=O)=O + methyl radical ([CH3]),91.3
C-C,methyl radical ([CH3]) + CC(CO[C]=O)S(C)(=O)=O,95.6
C-H,C[C](COC(C)=O)S(C)(=O)=O + hydrogen atom ([H]),96.9
C-H,CC(=O)O[CH]C(C)S(C)(=O)=O + hydrogen atom ([H]),97.7
C-H,[CH2]C(=O)OCC(C)S(C)(=O)=O + hydrogen atom ([H]),98.8
C-O,acetyl radical (C[C]=O) + CC(C[O])S(C)(=O)=O,100.0
C-H,[CH2]C(COC(C)=O)S(C)(=O)=O + hydrogen atom ([H]),101.3
C-H,[CH2]S(=O)(=O)C(C)COC(C)=O + hydrogen atom ([H]),104.4

CC(c1ccccc1)c1cc(C(C)(C)C)nn1CO:

bond,radicals formed,bond dissociation enthalpy (kcal/mol)
C-C,methyl radical ([CH3]) + CC(C)(C)c1cc([CH]c2ccccc2)n(CO)n1,72.4
C-C,C[C](C)c1cc(C(C)c2ccccc2)n(CO)n1 + methyl radical ([CH3]),77.1
C-H,C[C](c1ccccc1)c1cc(C(C)(C)C)nn1CO + hydrogen atom ([H]),84.3
C-C,C[CH]c1cc(C(C)(C)C)nn1CO + phenyl radical ([c]1ccccc1),90.9
C-N,CC(C1=CC(C(C)(C)C)=N[N]1)c1ccccc1 + [CH2]O,91.2
C-O,[CH2]n1nc(C(C)(C)C)cc1C(C)c1ccccc1 + hydroxyl radical ([OH]),91.2
C-H,CC(c1ccccc1)c1cc(C(C)(C)C)nn1[CH]O + hydrogen atom ([H]),91.3
C-C,C[CH]c1ccccc1 + CC(C)(C)c1c[c]n(CO)n1,99.1
C-H,[CH2]C(C)(C)c1cc(C(C)c2ccccc2)n(CO)n1 + hydrogen atom ([H]),102.4
C-H,[CH2]C(c1ccccc1)c1cc(C(C)(C)C)nn1CO + hydrogen atom ([H]),102.7
C-C,CC(c1ccccc1)c1c[c]nn1CO + tert-butyl radical (C[C](C)C),105.5
O-H,CC(c1ccccc1)c1cc(C(C)(C)C)nn1C[O] + hydrogen atom ([H]),106.6
C-H,CC(c1c[c]ccc1)c1cc(C(C)(C)C)nn1CO + hydrogen atom ([H]),112.5
C-H,CC(c1[c]cccc1)c1cc(C(C)(C)C)nn1CO + hydrogen atom ([H]),112.6
C-H,CC(c1cc[c]cc1)c1cc(C(C)(C)C)nn1CO + hydrogen atom ([H]),112.9
C-H,CC(c1ccccc1)c1[c]c(C(C)(C)C)nn1CO + hydrogen atom ([H]),119.2